Conformers of CC(=O)[C@@H]1CCC[C@@H](C(=O)O)C1, computed (gas phase, atoms numbered as in the SMILES, hydrogens last, ±0.1 kcal/mol)

conformer,shape,energy above the lowest (kcal/mol)
1,C1-C2-C4-C5 -84°; C7-C8-C9-O10 124°; C8-C9-O11-H24 -179°; C2 on C4 equatorial; C9 on C8 axial,0.00
2,C1-C2-C4-C5 -52°; C7-C8-C9-O10 107°; C8-C9-O11-H24 178°; C2 on C4 axial; C9 on C8 equatorial,0.26
3,C1-C2-C4-C5 -86°; C7-C8-C9-O10 -8°; C8-C9-O11-H24 178°; C2 on C4 equatorial; C9 on C8 axial,0.39
4,C1-C2-C4-C5 -52°; C7-C8-C9-O10 11°; C8-C9-O11-H24 -179°; C2 on C4 axial; C9 on C8 equatorial,0.56
5,C1-C2-C4-C5 -160°; C7-C8-C9-O10 111°; C8-C9-O11-H24 178°; C2 on C4 axial; C9 on C8 equatorial,1.14